Conformers (calculated, gas phase, atoms numbered as in the SMILES, hydrogens last, ±0.4 kJ/mol):

OCC/N=C\C=C/C(F)F:

{"conformer": "1", "shape": "H11-O1-C2-C3 52°; O1-C2-C3-N4 -57°; C2-C3-N4-C5 -170°; N4-C5-C6-C7 179°; C6-C7-C8-F9 -123°", "relative_energy_kj_per_mol": 0.00}
{"conformer": "2", "shape": "H11-O1-C2-C3 167°; O1-C2-C3-N4 -73°; C2-C3-N4-C5 96°; N4-C5-C6-C7 172°; C6-C7-C8-F9 -125°", "relative_energy_kj_per_mol": 6.23}
{"conformer": "3", "shape": "H11-O1-C2-C3 63°; O1-C2-C3-N4 -61°; C2-C3-N4-C5 138°; N4-C5-C6-C7 62°; C6-C7-C8-F9 128°", "relative_energy_kj_per_mol": 7.48}
{"conformer": "4", "shape": "H11-O1-C2-C3 -46°; O1-C2-C3-N4 58°; C2-C3-N4-C5 135°; N4-C5-C6-C7 -69°; C6-C7-C8-F9 115°; hydrogen bond O1-H···N4 2.29 Å", "relative_energy_kj_per_mol": 7.90}
{"conformer": "5", "shape": "H11-O1-C2-C3 -173°; O1-C2-C3-N4 68°; C2-C3-N4-C5 -135°; N4-C5-C6-C7 69°; C6-C7-C8-F9 121°", "relative_energy_kj_per_mol": 11.53}

CCc1csc(C(C)(C)C)n1:

{"conformer": "1", "shape": "C1-C2-C3-C4 115°; S5-C6-C7-C8 -6°", "relative_energy_kj_per_mol": 0.00}
{"conformer": "2", "shape": "C1-C2-C3-C4 115°; S5-C6-C7-C8 70°", "relative_energy_kj_per_mol": 1.94}
{"conformer": "3", "shape": "C1-C2-C3-C4 -117°; S5-C6-C7-C8 -52°", "relative_energy_kj_per_mol": 2.07}
{"conformer": "4", "shape": "C1-C2-C3-C4 0°; S5-C6-C7-C8 -52°", "relative_energy_kj_per_mol": 2.72}